Acidities of N#CCC=C(O)CC(=O)O, calculated (isolated molecules, 298.15 K, ±0.5 kcal/mol)

ion formed	atom	deprotonation enthalpy (kcal/mol)
N#CCC=C(O)CC(=O)[O-]	O	320.3
N#CCC=C(O)[CH-]C(=O)O	C	335.3
N#C[CH-]C=C(O)CC(=O)O	C	346.6